## Computed bonds broken and formed (isolated molecules, 298.15 K, bond dissociation enthalpies in kJ/mol, ±2 kJ/mol)

FC(F)(F)C1CCC(C(F)(F)F)C1 + water, O -> OC1CCC(C(F)(F)F)C1 + fluoroform, FC(F)F: ΔH 66.8 kJ/mol
  broken: C-C in FC(F)(F)C1CCC(C(F)(F)F)C1 410.0, O-H in water, O 496.4
  formed: C-O in OC1CCC(C(F)(F)F)C1 393.5, C-H in fluoroform, FC(F)F 446.1